Reaction enthalpies from bond strengths, computed (gas phase, 298.15 K, bond dissociation enthalpies in kJ/mol, machine-learned potential, ±2 kJ/mol)

CSc1ccc2nc(CN)[nH]c2c1 + [H][H] -> N + CSc1ccc2nc(C)[nH]c2c1: ΔH -74.7 kJ/mol
  broken: N-C in CSc1ccc2nc(CN)[nH]c2c1 316.8, H-H in [H][H] 435.4
  formed: N-H in N 448.6, C-H in CSc1ccc2nc(C)[nH]c2c1 378.3

CSc1ccc2nc(CO)[nH]c2c1 + C -> CCc1nc2ccc(SC)cc2[nH]1 + O: ΔH -41.6 kJ/mol
  broken: C-O in CSc1ccc2nc(CO)[nH]c2c1 343.8, C-H in C 438.0
  formed: C-C in CCc1nc2ccc(SC)cc2[nH]1 327.0, O-H in O 496.4

CSc1ccc2nc(Cl)[nH]c2c1 + F -> CSc1ccc2nc(F)[nH]c2c1 + Cl: ΔH 8.6 kJ/mol
  broken: C-Cl in CSc1ccc2nc(Cl)[nH]c2c1 412.8, F-H in F 570.3
  formed: C-F in CSc1ccc2nc(F)[nH]c2c1 543.4, Cl-H in Cl 431.1

CSc1ccc2nc(N(C)C)[nH]c2c1 + N -> CN(C)c1nc2ccc(N)cc2[nH]1 + CS: ΔH 20.7 kJ/mol
  broken: C-S in CSc1ccc2nc(N(C)C)[nH]c2c1 361.7, N-H in N 448.6
  formed: C-N in CN(C)c1nc2ccc(N)cc2[nH]1 429.3, S-H in CS 360.3